# Reaction energies (computed, isolated molecules, 298.15 K, ±4 kJ/mol)

| reaction | type | ΔH (kJ/mol) |
| --- | --- | --- |
| CP(C)C1C(N)NCN1CC(F)(F)C(C)(C)C + ClCl (chlorine) = CP(CCl)C1C(N)NCN1CC(F)(F)C(C)(C)C + Cl (hydrogen chloride) | chlorination of a saturated carbon | -97 |
| CP(C)C1C(N)NCN1CC(F)(F)C(C)(C)C + ClCl (chlorine) = CP(C)C1N(CC(F)(F)C(C)(C)C)CNC1(N)Cl + Cl (hydrogen chloride) | chlorination of a saturated carbon | -134 |
| CP(C)C1C(N)NCN1CC(F)(F)C(C)(C)C + C (methane) = CC(C)(C)C (neopentane) + CP(C)C1C(N)NCN1CC(F)F | exchange of groups with methane | 32 |
| CP(C)C1C(N)NCN1CC(F)(F)C(C)(C)C + C (methane) = CC(C)C (isobutane) + CP(C)C1C(N)NCN1CC(C)(F)F | exchange of groups with methane | 16 |
| C#Cc1ccc2cccc(C#N)c2c1 + C (methane) = C#C (acetylene) + Cc1ccc2cccc(C#N)c2c1 | exchange of groups with methane | 29 |
| C#Cc1ccc2cccc(C#N)c2c1 + ClCl (chlorine) = C#Cc1ccc2cc(Cl)cc(C#N)c2c1 + Cl (hydrogen chloride) | chlorination of the aromatic ring | -117 |
| C#Cc1ccc2cccc(C#N)c2c1 + O (water) = C#Cc1ccc2cccc(C(N)=O)c2c1 | addition of water to the C≡N bond | -64 |
| C#Cc1ccc2cccc(C#N)c2c1 + [H][H] (hydrogen) = C=Cc1ccc2cccc(C#N)c2c1 | hydrogenation of the C#C bond to C=C | -175 |